Torsional energies, calculated (gas phase, the rest relaxed at each angle, atoms numbered as in the SMILES, hydrogens last, from a machine-learned potential, ±0.1 kcal/mol)

CC(C)(C)/C=C/O:

| C1-C2-C5-C6 angle (degrees) | relative energy (kcal/mol) |
| --- | --- |
| 0 | 0.0 |
| 30 | 1.0 |
| 60 | 2.2 |
| 90 | 1.1 |
| 120 | 0.0 |
| 150 | 1.0 |
| 180 | 2.2 |
| 210 | 1.0 |
| 240 | 0.0 |
| 270 | 1.1 |
| 300 | 2.2 |
| 330 | 1.0 |

CC(C)(C)c1cc(-c2ccncc2)n[nH]1:

| C6-C7-C8-C9 angle (degrees) | relative energy (kcal/mol) |
| --- | --- |
| 0 | 0.0 |
| 30 | 0.5 |
| 60 | 2.6 |
| 90 | 4.3 |
| 120 | 2.5 |
| 150 | 0.5 |
| 180 | 0.0 |
| 210 | 0.5 |
| 240 | 2.5 |
| 270 | 4.3 |
| 300 | 2.6 |
| 330 | 0.5 |

c1cc(C2=NOCC2)ccn1:

| C2-C3-C4-N5 angle (degrees) | relative energy (kcal/mol) |
| --- | --- |
| 0 | 0.0 |
| 30 | 0.7 |
| 60 | 3.1 |
| 90 | 4.7 |
| 120 | 3.1 |
| 150 | 0.7 |
| 180 | 0.0 |
| 210 | 0.7 |
| 240 | 3.1 |
| 270 | 4.7 |
| 300 | 3.1 |
| 330 | 0.7 |

COc1ccc(-c2cc(=O)cco2)cc1:

| C5-C6-C7-C8 angle (degrees) | relative energy (kcal/mol) |
| --- | --- |
| 0 | 0.1 |
| 30 | 0.1 |
| 60 | 2.0 |
| 90 | 3.6 |
| 120 | 1.8 |
| 150 | 0.1 |
| 180 | 0.2 |
| 210 | 0.1 |
| 240 | 1.8 |
| 270 | 3.6 |
| 300 | 2.0 |
| 330 | 0.1 |